Reaction enthalpies from bond strengths, computed (gas phase, 298.15 K, bond dissociation enthalpies in kcal/mol, ±0.5 kcal/mol)

C=CC1CCCC1C(=O)OC + methane (C) → methyl acetate (COC(C)=O) + vinylcyclopentane (C=CC1CCCC1): ΔH 4.6 kcal/mol
  broken: C-C in C=CC1CCCC1C(=O)OC 91.0, C-H in methane (C) 104.7
  formed: C-C in methyl acetate (COC(C)=O) 94.5, C-H in vinylcyclopentane (C=CC1CCCC1) 96.6

C=CC1CCCC1C(C)=O + methane (C) → C=C(C)C1CCCC1C(C)=O + hydrogen ([H][H]): ΔH 9.9 kcal/mol
  broken: C-H in C=CC1CCCC1C(C)=O 108.2, C-H in methane (C) 104.7
  formed: C-C in C=C(C)C1CCCC1C(C)=O 98.9, H-H in hydrogen ([H][H]) 104.1